## Calculated proton affinities (gas phase, 298.15 K, machine-learned potential, ±0.02 eV)

### C#CCC=CSC(Br)C=C

ion formed,atom,proton affinity (eV)
C#CCC=C[SH+]C(Br)C=C,S,8.598

### CN=C(CN)OC

ion formed,atom,proton affinity (eV)
C[NH+]=C(CN)OC,N,10.293
CN=C(C[NH3+])OC,N,9.706

### COC(=O)CCc1cccc(C(=O)O)c1

ion formed,atom,proton affinity (eV)
COC(=O)CCc1cccc(C(O)=[OH+])c1,O,8.931
COC(=[OH+])CCc1cccc(C(=O)O)c1,O,8.861
COC(=O)CCc1cccc(C(=O)[OH2+])c1,O,8.326
C[OH+]C(=O)CCc1cccc(C(=O)O)c1,O,7.806